# Reaction thermochemistry (computed, isolated molecules, 298.15 K, ±0.03 eV)

reaction: reaction enthalpy (eV) | ΔG (eV)
ON=CC1CCCCO1 + ClCl (chlorine) ⇌ ON=CC1CC(Cl)CCO1 + Cl (hydrogen chloride): -1.362 | -1.340